Calculated conformers of C[C@@H]1CCC[C@@H](OC[C@@]23CC[C@@H](/C=N\O)[C@@H]2CCCN3)CC1 (isolated molecules, atoms numbered as in the SMILES, hydrogens last, ±0.1 kcal/mol)

conformer  shape                                                                                                                                                              relative energy (kcal/mol)
1          C5-C6-O7-C8 -74°; C6-O7-C8-C9 178°; O7-C8-C9-C10 66°; C11-C12-C13-N14 -142°; C13-N14-O15-H42 177°; C8 on C9 axial; C10 on C9 equatorial; C12 on C16 axial          0.00
2          C5-C6-O7-C8 -163°; C6-O7-C8-C9 168°; O7-C8-C9-C10 -170°; C11-C12-C13-N14 -68°; C13-N14-O15-H42 -179°; C8 on C9 equatorial; C10 on C9 axial; C12 on C16 equatorial  1.96
3          C5-C6-O7-C8 -149°; C6-O7-C8-C9 -172°; O7-C8-C9-C10 -173°; C11-C12-C13-N14 -140°; C13-N14-O15-H42 178°                                                              2.19
4          C5-C6-O7-C8 -162°; C6-O7-C8-C9 165°; O7-C8-C9-C10 -175°; C11-C12-C13-N14 -142°; C13-N14-O15-H42 179°                                                               2.30
5          C5-C6-O7-C8 72°; C6-O7-C8-C9 -178°; O7-C8-C9-C10 68°; C11-C12-C13-N14 55°; C13-N14-O15-H42 -179°; C8 on C9 axial; C10 on C9 equatorial; C12 on C16 axial           2.69